**Computed conformers (gas phase, atoms numbered as in the SMILES, hydrogens last, ±0.004 eV)**

**CN[C@@H](O)[C@@H](CCc1cc(SC)[nH]n1)[C@]1(NC(C)=O)CCNCN1**

conformer: shape, ΔE (eV)
1: C1-N2-C3-O4 58°; N2-C3-O4-H30 96°; N2-C3-C5-C6 88°; C3-C5-C6-C7 -163°; C5-C6-C7-C8 -108°; C5 on C15 equatorial; N16 on C15 axial; hydrogen bond O4-H···N24 1.80 Å; hydrogen bond N16-H···O4 2.10 Å, 0.000
2: C1-N2-C3-O4 68°; N2-C3-O4-H30 -59°; N2-C3-C5-C6 164°; C3-C5-C6-C7 -159°; C5-C6-C7-C8 -106°; C5 on C15 equatorial; N16 on C15 axial; hydrogen bond N2-H···N24 2.10 Å; hydrogen bond N16-H···O4 1.99 Å, 0.092
3: C1-N2-C3-O4 57°; N2-C3-O4-H30 -64°; N2-C3-C5-C6 137°; C3-C5-C6-C7 67°; C5-C6-C7-C8 96°; C5 on C15 equatorial; N16 on C15 axial; hydrogen bond N16-H···N14 2.12 Å; hydrogen bond N24-H···O4 2.01 Å, 0.116
4: C1-N2-C3-O4 68°; N2-C3-O4-H30 47°; N2-C3-C5-C6 39°; C3-C5-C6-C7 -92°; C5-C6-C7-C8 -66°; C5 on C15 axial; N16 on C15 equatorial; hydrogen bond N24-H···O19 2.07 Å, 0.146
5: C1-N2-C3-O4 65°; N2-C3-O4-H30 -80°; N2-C3-C5-C6 -50°; C3-C5-C6-C7 -69°; C5-C6-C7-C8 -173°; hydrogen bond N24-H···N2 2.17 Å, 0.289

**CN[C@@H](O)[C@H](CCc1cc(SC)[nH]n1)[C@]1(NC(C)=O)CCNCN1**

1: C1-N2-C3-O4 -63°; N2-C3-O4-H30 80°; N2-C3-C5-C6 -177°; C3-C5-C6-C7 77°; C5-C6-C7-C8 42°; C5 on C15 equatorial; N16 on C15 axial; hydrogen bond O4-H···N14 2.01 Å; hydrogen bond N24-H···N2 1.95 Å, 0.000
2: C1-N2-C3-O4 127°; N2-C3-O4-H30 86°; N2-C3-C5-C6 59°; C3-C5-C6-C7 161°; C5-C6-C7-C8 -53°; C5 on C15 equatorial; N16 on C15 axial; hydrogen bond O4-H···N24 1.80 Å; hydrogen bond N24-H···O19 2.08 Å, 0.068
3: C1-N2-C3-O4 -16°; N2-C3-O4-H30 86°; N2-C3-C5-C6 62°; C3-C5-C6-C7 142°; C5-C6-C7-C8 113°; C5 on C15 equatorial; N16 on C15 axial; hydrogen bond O4-H···N24 1.88 Å; hydrogen bond N16-H···N14 2.11 Å; hydrogen bond N24-H···O19 2.08 Å, 0.134
4: C1-N2-C3-O4 -22°; N2-C3-O4-H30 81°; N2-C3-C5-C6 64°; C3-C5-C6-C7 79°; C5-C6-C7-C8 -178°; C5 on C15 equatorial; N16 on C15 axial; hydrogen bond O4-H···N24 1.96 Å; hydrogen bond N24-H···O19 2.08 Å, 0.149
5: C1-N2-C3-O4 74°; N2-C3-O4-H30 41°; N2-C3-C5-C6 -89°; C3-C5-C6-C7 71°; C5-C6-C7-C8 -179°; C5 on C15 equatorial; N16 on C15 axial; hydrogen bond N24-H···O19 2.16 Å, 0.158

**CC(C)/C=C/[C@@H](O)c1ccc(C#N)cc1**

1: C1-C2-C4-C5 122°; C4-C5-C6-O7 119°; C5-C6-O7-H26 -49°; C5-C6-C8-C9 65°, 0.000
2: C1-C2-C4-C5 2°; C4-C5-C6-O7 118°; C5-C6-O7-H26 -50°; C5-C6-C8-C9 -115°, 0.008
3: C1-C2-C4-C5 120°; C4-C5-C6-O7 125°; C5-C6-O7-H26 177°; C5-C6-C8-C9 94°, 0.051
4: C1-C2-C4-C5 -122°; C4-C5-C6-O7 124°; C5-C6-O7-H26 177°; C5-C6-C8-C9 93°, 0.059
5: C1-C2-C4-C5 119°; C4-C5-C6-O7 112°; C5-C6-O7-H26 48°; C5-C6-C8-C9 43°, 0.070